**Enthalpies of homolysis (computed, gas phase, 298.15 K, ±2 kJ/mol)**

O=COc1ncncn1

bond	radicals formed	enthalpy of homolysis (kJ/mol)
C-H	O=COc1n[c]ncn1 + hydrogen atom, [H]	456
C-O	[O]C=O + [c]1ncncn1	431
C-H	O=[C]Oc1ncncn1 + hydrogen atom, [H]	408
C-O	formyl radical, [CH]=O + [O]c1ncncn1	389

N#Cc1cc(Cl)c[nH]1

bond	radicals formed	enthalpy of homolysis (kJ/mol)
C-C	[C]#N + Clc1c[c][nH]c1	587
C-H	N#Cc1[c]c(Cl)c[nH]1 + hydrogen atom, [H]	511
C-H	N#Cc1cc(Cl)[c][nH]1 + hydrogen atom, [H]	511
C-Cl	N#Cc1c[c]c[nH]1 + chlorine atom, [Cl]	421
N-H	N#CC1=CC(Cl)=C[N]1 + hydrogen atom, [H]	395

1-(4-methylphenyl)naphthalene, Cc1ccc(-c2cccc3ccccc23)cc1

bond	radicals formed	enthalpy of homolysis (kJ/mol)
C-C	Cc1cc[c]cc1 + [c]1cccc2ccccc12	491
C-H	Cc1ccc(-c2cc[c]c3ccccc23)cc1 + hydrogen atom, [H]	474
C-H	Cc1ccc(-c2[c]ccc3ccccc23)cc1 + hydrogen atom, [H]	473
C-H	Cc1ccc(-c2cccc3[c]cccc23)cc1 + hydrogen atom, [H]	473
C-H	Cc1ccc(-c2cccc3c[c]ccc23)cc1 + hydrogen atom, [H]	472
C-H	Cc1ccc(-c2c[c]cc3ccccc23)cc1 + hydrogen atom, [H]	471
C-H	Cc1ccc(-c2cccc3cc[c]cc23)cc1 + hydrogen atom, [H]	471
C-H	Cc1c[c]c(-c2cccc3ccccc23)cc1 + hydrogen atom, [H]	471
C-H	Cc1[c]cc(-c2cccc3ccccc23)cc1 + hydrogen atom, [H]	470
C-H	Cc1ccc(-c2cccc3ccc[c]c23)cc1 + hydrogen atom, [H]	469
C-C	methyl radical, [CH3] + [c]1ccc(-c2cccc3ccccc23)cc1	433
C-H	[CH2]c1ccc(-c2cccc3ccccc23)cc1 + hydrogen atom, [H]	373

O=C(OCF)C(O)Cc1ccccc1

bond	radicals formed	enthalpy of homolysis (kJ/mol)
C-F	[CH2]OC(=O)C(O)Cc1ccccc1 + fluorine atom, [F]	481
C-H	O=C(OCF)C(O)Cc1[c]cccc1 + hydrogen atom, [H]	474
C-H	O=C(OCF)C(O)Cc1cc[c]cc1 + hydrogen atom, [H]	473
C-H	O=C(OCF)C(O)Cc1c[c]ccc1 + hydrogen atom, [H]	471
O-H	[O]C(Cc1ccccc1)C(=O)OCF + hydrogen atom, [H]	462
C-C	[CH2]C(O)C(=O)OCF + phenyl radical, [c]1ccccc1	439
C-H	O=C(O[CH]F)C(O)Cc1ccccc1 + hydrogen atom, [H]	425
C-O	O=[C]C(O)Cc1ccccc1 + [O]CF	402
C-O	[O]C(=O)C(O)Cc1ccccc1 + [CH2]F	400
C-H	O=C(OCF)C(O)[CH]c1ccccc1 + hydrogen atom, [H]	384
C-O	O=C([CH]Cc1ccccc1)OCF + hydroxyl radical, [OH]	379
C-C	O=[C]OCF + O[CH]Cc1ccccc1	378
C-H	O=C(OCF)[C](O)Cc1ccccc1 + hydrogen atom, [H]	347
C-C	O=C([CH]O)OCF + benzyl radical, [CH2]c1ccccc1	268

CCC(=O)C=CCCN

bond	radicals formed	enthalpy of homolysis (kJ/mol)
C-H	CCC(=O)[C]=CCCN + hydrogen atom, [H]	456
C-H	CCC(=O)C=[C]CCN + hydrogen atom, [H]	448
C-C	[CH]=CC(=O)CC + [CH2]CN	426
C-H	[CH2]CC(=O)C=CCCN + hydrogen atom, [H]	425
N-H	CCC(=O)C=CCC[NH] + hydrogen atom, [H]	420
C-C	CC[C]=O + [CH]=CCCN	404
C-H	CCC(=O)C=CC[CH]N + hydrogen atom, [H]	387
C-H	C[CH]C(=O)C=CCCN + hydrogen atom, [H]	381
C-N	[CH2]CC=CC(=O)CC + amino radical, [NH2]	362
C-C	methyl radical, [CH3] + [CH2]C(=O)C=CCCN	355
C-H	CCC(=O)C=C[CH]CN + hydrogen atom, [H]	350
C-C	ethyl radical, [CH2]C + NCCC=C[C]=O	348
C-C	[CH2]C=CC(=O)CC + [CH2]N	274

COCNC(=O)OCSC

bond	radicals formed	enthalpy of homolysis (kJ/mol)
N-H	COC[N]C(=O)OCSC + hydrogen atom, [H]	453
C-N	COC[NH] + CSCO[C]=O	421
C-H	[CH2]OCNC(=O)OCSC + hydrogen atom, [H]	407
C-N	[CH2]OC + CSCOC([NH])=O	398
C-O	COCN[C]=O + CSC[O]	397
C-H	[CH2]SCOC(=O)NCOC + hydrogen atom, [H]	397
C-H	CO[CH]NC(=O)OCSC + hydrogen atom, [H]	395
C-H	COCNC(=O)O[CH]SC + hydrogen atom, [H]	388
C-O	methyl radical, [CH3] + CSCOC(=O)NC[O]	346
C-O	methoxy radical, C[O] + [CH2]NC(=O)OCSC	341
C-O	COCNC([O])=O + [CH2]SC	332
C-S	COCNC(=O)OC[S] + methyl radical, [CH3]	299
C-S	[CH2]OC(=O)NCOC + C[S]	293

CC(=O)OC(C)CC(F)(F)F

bond	radicals formed	enthalpy of homolysis (kJ/mol)
C-F	CC(=O)OC(C)C[C](F)F + fluorine atom, [F]	531
C-H	[CH2]C(CC(F)(F)F)OC(C)=O + hydrogen atom, [H]	432
C-H	CC(=O)OC(C)[CH]C(F)(F)F + hydrogen atom, [H]	432
C-O	acetyl radical, C[C]=O + CC([O])CC(F)(F)F	424
C-C	[CH2]C(C)OC(C)=O + F[C](F)F	421
C-H	[CH2]C(=O)OC(C)CC(F)(F)F + hydrogen atom, [H]	413
C-H	C[C](CC(F)(F)F)OC(C)=O + hydrogen atom, [H]	411
C-C	methyl radical, [CH3] + CC(CC(F)(F)F)O[C]=O	397
C-C	C[CH]OC(C)=O + [CH2]C(F)(F)F	379
C-C	CC(=O)O[CH]CC(F)(F)F + methyl radical, [CH3]	375
C-O	CC([O])=O + C[CH]CC(F)(F)F	371

O=[N+]([O-])CP[SiH3]

bond	radicals formed	enthalpy of homolysis (kJ/mol)
C-H	O=[N+]([O-])[CH]P[SiH3] + hydrogen atom, [H]	378
Si-H	O=[N+]([O-])CP[SiH2] + hydrogen atom, [H]	373
P-H	O=[N+]([O-])C[P][SiH3] + hydrogen atom, [H]	346
P-Si	O=[N+]([O-])C[PH] + [SiH3]	305
C-P	[CH2][N+](=O)[O-] + [SiH3][PH]	292
C-N	O=[N+][O-] + [CH2]P[SiH3]	231